Bonds broken and formed (computed, isolated molecules, 298.15 K, bond dissociation enthalpies in kcal/mol, ±0.5 kcal/mol):

C=CNC(C=C)CF + N -> C=CC(CF)NC=CN + [H][H]: ΔH 15.2 kcal/mol
  broken: C-H in C=CNC(C=C)CF 113.1, N-H in N 107.2
  formed: C-N in C=CC(CF)NC=CN 101.0, H-H in [H][H] 104.1